Bond lengths and angles (computed, gas phase, atoms numbered as in the SMILES, hydrogens last)

C1CCC[C@H]2[C@H](CC1)C[C@H]1CCC[C@H]12

bond: length (Å)
C1-C2: 1.528
C2-C3: 1.533
C3-C4: 1.531
C4-C5: 1.526
C5-C6: 1.538
C6-C7: 1.535
C7-C8: 1.533
C6-C9: 1.532
C9-C10: 1.534
C10-C11: 1.538
C11-C12: 1.526
C12-C13: 1.527
C13-C14: 1.538
C8-C1: 1.531
C14-C10: 1.560
C14-C5: 1.539

angle: value (degrees)
C2-C1-C8: 116.9
C1-C2-C3: 116.6
C2-C3-C4: 116.3
C3-C4-C5: 116.3
C4-C5-C6: 118.9
C4-C5-C14: 113.8
C6-C5-C14: 102.5
C5-C6-C7: 119.4
C5-C6-C9: 101.2
C7-C6-C9: 113.0
C6-C7-C8: 115.5
C7-C8-C1: 113.3
C6-C9-C10: 104.7
C9-C10-C11: 114.2

C1CCC[C@H]2[C@H](CC1)C[C@H]1SCO[C@H]21

bond: length (Å)
C1-C2: 1.535
C2-C3: 1.537
C3-C4: 1.530
C4-C5: 1.524
C5-C6: 1.567
C6-C7: 1.529
C7-C8: 1.525
C6-C9: 1.567
C9-C10: 1.516
C10-S11: 1.801
S11-C12: 1.872
C12-O13: 1.411
O13-C14: 1.409
C8-C1: 1.526
C14-C10: 1.509
C14-C5: 1.513

angle: value (degrees)
C2-C1-C8: 117.6
C1-C2-C3: 115.7
C2-C3-C4: 115.4
C3-C4-C5: 117.4
C4-C5-C6: 115.5
C4-C5-C14: 113.1
C6-C5-C14: 101.0
C5-C6-C7: 112.9
C5-C6-C9: 106.7
C7-C6-C9: 110.6
C6-C7-C8: 116.5
C7-C8-C1: 117.0
C6-C9-C10: 101.4
C9-C10-S11: 125.6

C1CCC[C@H]2[C@@H](CC1)CC[C@H]1CCCCC[C@H]12

bond: length (Å)
C1-C2: 1.535
C2-C3: 1.530
C3-C4: 1.529
C4-C5: 1.545
C5-C6: 1.544
C6-C7: 1.528
C7-C8: 1.527
C6-C9: 1.551
C9-C10: 1.522
C10-C11: 1.532
C11-C12: 1.533
C12-C13: 1.528
C13-C14: 1.523
C14-C15: 1.525
C15-C16: 1.531
C16-C17: 1.527
C8-C1: 1.532
C17-C11: 1.553
C17-C5: 1.542

angle: value (degrees)
C2-C1-C8: 115.3
C1-C2-C3: 115.6
C2-C3-C4: 116.8
C3-C4-C5: 114.7
C4-C5-C6: 115.0
C4-C5-C17: 114.0
C6-C5-C17: 108.7
C5-C6-C7: 114.7
C5-C6-C9: 111.1
C7-C6-C9: 110.7
C6-C7-C8: 117.0
C7-C8-C1: 118.3
C6-C9-C10: 113.6
C9-C10-C11: 111.9

C1CCC[C@H]2[C@H](CC1)CC[C@H]1CCNC[C@H]12

bond: length (Å)
C1-C2: 1.524
C2-C3: 1.534
C3-C4: 1.535
C4-C5: 1.538
C5-C6: 1.544
C6-C7: 1.541
C7-C8: 1.529
C6-C9: 1.533
C9-C10: 1.519
C10-C11: 1.525
C11-C12: 1.529
C12-C13: 1.526
C13-N14: 1.459
N14-C15: 1.461
C15-C16: 1.535
C8-C1: 1.522
C16-C11: 1.533
C16-C5: 1.544

angle: value (degrees)
C2-C1-C8: 116.1
C1-C2-C3: 116.4
C2-C3-C4: 114.4
C3-C4-C5: 117.4
C4-C5-C6: 117.3
C4-C5-C16: 108.8
C6-C5-C16: 112.2
C5-C6-C7: 113.8
C5-C6-C9: 109.5
C7-C6-C9: 107.8
C6-C7-C8: 116.2
C7-C8-C1: 116.7
C6-C9-C10: 113.8
C9-C10-C11: 110.5

C1CCC[C@H]2[C@H](CC1)CC[C@H]1CCNC[C@@H]12

bond: length (Å)
C1-C2: 1.533
C2-C3: 1.538
C3-C4: 1.535
C4-C5: 1.535
C5-C6: 1.537
C6-C7: 1.535
C7-C8: 1.529
C6-C9: 1.526
C9-C10: 1.521
C10-C11: 1.522
C11-C12: 1.524
C12-C13: 1.517
C13-N14: 1.456
N14-C15: 1.458
C15-C16: 1.526
C8-C1: 1.531
C16-C11: 1.535
C16-C5: 1.539

angle: value (degrees)
C2-C1-C8: 117.1
C1-C2-C3: 117.4
C2-C3-C4: 116.8
C3-C4-C5: 117.0
C4-C5-C6: 113.1
C4-C5-C16: 113.6
C6-C5-C16: 109.0
C5-C6-C7: 113.4
C5-C6-C9: 110.4
C7-C6-C9: 111.6
C6-C7-C8: 113.8
C7-C8-C1: 116.2
C6-C9-C10: 111.5
C9-C10-C11: 111.5

C1CCC[C@H]2[C@H](CC1)CC[C@@H]1CCNC[C@H]12

bond: length (Å)
C1-C2: 1.524
C2-C3: 1.532
C3-C4: 1.541
C4-C5: 1.539
C5-C6: 1.545
C6-C7: 1.540
C7-C8: 1.533
C6-C9: 1.524
C9-C10: 1.528
C10-C11: 1.539
C11-C12: 1.528
C12-C13: 1.521
C13-N14: 1.458
N14-C15: 1.458
C15-C16: 1.533
C8-C1: 1.526
C16-C11: 1.532
C16-C5: 1.561

angle: value (degrees)
C2-C1-C8: 116.7
C1-C2-C3: 117.3
C2-C3-C4: 116.7
C3-C4-C5: 115.3
C4-C5-C6: 112.7
C4-C5-C16: 114.0
C6-C5-C16: 110.9
C5-C6-C7: 113.3
C5-C6-C9: 109.7
C7-C6-C9: 112.0
C6-C7-C8: 114.5
C7-C8-C1: 116.4
C6-C9-C10: 110.3
C9-C10-C11: 112.6